Weakest bonds of unstable molecules (computed, gas phase, 298.15 K, from a machine-learned potential, ±1.9 kJ/mol):

molecule	weakest bond	bond dissociation enthalpy (kJ/mol)
NCCC(=O)OO	O-O	193.8
CC(=O)OCC(=O)OO	O-O	193.4